Tautomeric equilibria (calculated, gas phase, 298.15 K, ±0.4 to 1 kcal/mol):

| tautomer A | tautomer B | ΔH (A to B) (kcal/mol) | ΔG (A to B) (kcal/mol) |
| --- | --- | --- | --- |
| C[Si](C)(C)C(=NO)c1cocn1 | C[Si](C)(C)C(N=O)c1cocn1 | 16.7 | 16.4 |
| CNc1cnncc1O | CN=c1cn[nH]cc1O | 3.7 | 4.0 |
| CNc1cnncc1O | CNC1C=NN=CC1=O | 27.2 | 26.9 |
| CNc1cnncc1O | CN=C1C=NNCC1=O | 17.8 | 17.5 |
| CNc1cnncc1O | CNc1c[nH]ncc1=O | -5.5 | -5.4 |
| C[Si](C)(C)C(Oc1nn[nH]n1)Oc1ncc(CCCO)o1 | C[Si](C)(C)C(Oc1nnn[nH]1)Oc1ncc(CCCO)o1 | -1.9 | -1.8 |
| Nc1ccc(NC(=O)COC(=O)C2SCNC2NCCCO)cn1 | N=c1ccc(NC(=O)COC(O)=C2SCNC2NCCCO)c[nH]1 | 35.8 | 34.6 |
| Nc1ccc(NC(=O)COC(=O)C2SCNC2NCCCO)cn1 | N=c1ccc(N=C(O)COC(O)=C2SCNC2NCCCO)c[nH]1 | 49.0 | 48.5 |
| Nc1ccc(NC(=O)COC(=O)C2SCNC2NCCCO)cn1 | Nc1ccc(N=C(O)COC(=O)C2SCNC2NCCCO)cn1 | 15.1 | 14.5 |
| Nc1ccc(NC(=O)COC(=O)C2SCNC2NCCCO)cn1 | Nc1ccc(NC(O)=COC(O)=C2SCNC2NCCCO)cn1 | 50.7 | 50.6 |
| C=CCNc1cccc(S)c1 | C=CCNC1=CC=CC(=S)C1 | 19.9 | 19.5 |
| C=CCNc1cccc(S)c1 | C=CCN=C1C=CCC(S)=C1 | 21.9 | 22.1 |
| C=CCNc1cccc(S)c1 | C=CCN=C1CC=CC(=S)C1 | 25.4 | 25.8 |
| C=CCNc1cccc(S)c1 | C=CCN=C1C=CCC(=S)C1 | 26.8 | 27.3 |
| O=C(O)c1cccc(NC[N+](=O)[O-])c1 | O=C(O)c1cccc(NC=[N+]([O-])O)c1 | 9.9 | 9.0 |
| C=Cc1cc2cccc(OC(C)=O)c2[nH]1 | C=Cc1cc2cccc(OC(=C)O)c2[nH]1 | 22.9 | 23.2 |
| Cc1ccc(C=NOC(=O)CP(C)C)cc1 | Cc1ccc(C=NOC(O)=CP(C)C)cc1 | 20.7 | 20.6 |
| Cc1ccc(C=NOC(=O)CP(C)C)cc1 | C=c1ccc(=CNOC(=O)CP(C)C)cc1 | 28.7 | 30.1 |
| Cc1ccc(C=NOC(=O)CP(C)C)cc1 | C=c1ccc(=CNOC(O)=CP(C)C)cc1 | 52.4 | 53.0 |